Tautomers (computed, isolated molecules, 298.15 K, ±0.8 kcal/mol):

| tautomer A | tautomer B | ΔH (A to B) (kcal/mol) | ΔG (A to B) (kcal/mol) |
| --- | --- | --- | --- |
| OCC(CN=c1[nH]c2c([nH]1)COCC2)n1ccnn1 | OCC(CNc1nc2c([nH]1)COCC2)n1ccnn1 | -10.6 | -10.0 |
| OCC(CNc1nc2c([nH]1)CCOC2)n1ccnn1 | OCC(CNc1nc2c([nH]1)COCC2)n1ccnn1 | -0.1 | -0.5 |